# Isomers (calculated, gas phase, 298.15 K)

## C17H32N4O (±0.3 kcal/mol)

isomer: relative enthalpy (kcal/mol)
- C(=N/[C@H]1CCCCOCN1)/[C@H]1CCCC[C@H]2CCCN[C@H]2N1: 4.6
- C(=N/[C@H]1CCCCOCN1)/[C@@H]1CCCC[C@H]2CCCN[C@@H]2N1: 2.3
- C(=N/[C@H]1CCCCOCN1)/[C@H]1CCCC[C@@H]2CCCN[C@@H]2N1: 5.1
- C(=N\[C@H]1CCCCOCN1)/[C@H]1CCCC[C@H]2CCCN[C@H]2N1: 0.0

## C10H12F3N3O7 (±0.3 kcal/mol)

- CC(=O)O/C(=N/O)n1c(O)nc(O)c1[C@](C)(CO)OC(F)(F)F: 0.2
- CC(=O)O/C(=N\O)n1c(O)nc(O)c1[C@](C)(CO)OC(F)(F)F: 0.0

## C2H7BrSSi (±0.2 kcal/mol)

- [SiH3]CSCBr: 22.3
- CS[SiH2]CBr: 0.0

## C6H9NO (±0.4 kcal/mol)

- COCn1cccc1: 0.0
- C=CCN/C=C\C=O: 6.6
- NCC1C=COC=C1: 8.5
- C[C@H](C#N)C[C@@H]1CO1: 10.6

## C9H10N2O2 (±0.6 kcal/mol)

- NCO/N=C/c1ccccc1C=O: 51.1
- COC(=O)c1ccnc2c1CCN2: 0.0
- CC[C@H]1COc2oncc2[C@H]1C#N: 51.2
- NC(=O)c1ccccc1C/C=N/O: 28.0
- C#COc1nc(CCO)[nH]c1C=C: 77.9

## C15H22F2N4O2S (±0.3 kcal/mol)

- CCOc1nc(OCN2[C@H](S)N[C@@H](F)[C@H]2C)c2c(c1F)CCNC2: 1.0
- CCOc1nc(OCN2[C@@H](C)[C@H](F)N[C@H]2S)c2c(c1F)CCNC2: 0.0
- CCOc1nc(OCN2[C@H](S)N[C@H](F)[C@H]2C)c2c(c1F)CCNC2: 1.7
- CCOc1nc(OCN2[C@@H](C)[C@@H](F)N[C@H]2S)c2c(c1F)CCNC2: 1.0

## C16H20N2O3S (±0.3 kcal/mol)

- C#Cc1c(S[C@](/C=N/O)(CCO)[C@H]2CN2)ccc(C)c1OC: 0.0
- C#Cc1c(S[C@](/C=N\O)(CCO)[C@H]2CN2)ccc(C)c1OC: 3.9
- C#Cc1c(S[C@](/C=N/O)(CCO)[C@@H]2CN2)ccc(C)c1OC: 0.3
- C#Cc1c(S[C@](/C=N\O)(CCO)[C@@H]2CN2)ccc(C)c1OC: 3.8

## C3H5FO2 (±0.3 kcal/mol)

- FC[C@H]1COO1: 75.8
- F[C@H]1COCO1: 0.0